Computed conformers (isolated molecules, atoms numbered as in the SMILES, hydrogens last, machine-learned potential, ±0.4 kJ/mol)

C=C([C@@H](C)N1CCC[C@@H]2[C@@H](CC[C@@H]2C)[C@H]1B(O)O)N1CCOC1:

| conformer | shape | relative energy (kJ/mol) |
| --- | --- | --- |
| 1 | C1-C2-C3-C4 -68°; C2-C3-N5-C6 -176°; C10-C15-B16-O17 146°; C15-B16-O17-H47 -2°; C15-B16-O18-H48 -173°; hydrogen bond O17-H···N5 2.05 Å | 0.00 |
| 2 | C1-C2-C3-C4 -8°; C2-C3-N5-C6 163°; C10-C15-B16-O17 4°; C15-B16-O17-H47 -176°; C15-B16-O18-H48 179° | 25.16 |
| 3 | C1-C2-C3-C4 -4°; C2-C3-N5-C6 162°; C10-C15-B16-O17 3°; C15-B16-O17-H47 -176°; C15-B16-O18-H48 179° | 25.61 |
| 4 | C1-C2-C3-C4 -5°; C2-C3-N5-C6 -63°; C10-C15-B16-O17 -106°; C15-B16-O17-H47 174°; C15-B16-O18-H48 -175° | 27.63 |
| 5 | C1-C2-C3-C4 -99°; C2-C3-N5-C6 73°; C10-C15-B16-O17 -168°; C15-B16-O17-H47 -179°; C15-B16-O18-H48 -177° | 33.72 |

C=C([C@@H](C)N1CCC[C@@H]2[C@H](CC[C@H]2C)[C@H]1B(O)O)N1CCOC1:

| conformer | shape | relative energy (kJ/mol) |
| --- | --- | --- |
| 1 | C1-C2-C3-C4 105°; C2-C3-N5-C6 54°; C10-C15-B16-O17 76°; C15-B16-O17-H47 180°; C15-B16-O18-H48 178° | 0.00 |
| 2 | C1-C2-C3-C4 123°; C2-C3-N5-C6 -142°; C10-C15-B16-O17 -154°; C15-B16-O17-H47 3°; C15-B16-O18-H48 175° | 1.61 |
| 3 | C1-C2-C3-C4 -91°; C2-C3-N5-C6 -71°; C10-C15-B16-O17 -131°; C15-B16-O17-H47 -179°; C15-B16-O18-H48 175° | 26.03 |

C1C[C@@H]2SC[C@@H]3NCC[C@]32C1:

| conformer | shape | relative energy (kJ/mol) |
| --- | --- | --- |
| 1 | differs in other angles | 0.00 |
| 2 | differs in other angles | 4.00 |
| 3 | differs in other angles | 5.41 |

C1C[C@@H]2SC[C@H]3NCC[C@@]23C1:

| conformer | shape | relative energy (kJ/mol) |
| --- | --- | --- |
| 1 | differs in other angles | 0.00 |
| 2 | differs in other angles | 4.46 |
| 3 | differs in other angles | 11.69 |

O=[N+]([O-])OC[SiH3]:

| conformer | shape | relative energy (kJ/mol) |
| --- | --- | --- |
| 1 | O1-N2-O4-C5 0°; N2-O4-C5-Si6 -180° | 0.00 |
| 2 | O1-N2-O4-C5 177°; N2-O4-C5-Si6 -79° | 7.74 |

OB(O)CBr:

| conformer | shape | relative energy (kJ/mol) |
| --- | --- | --- |
| 1 | H6-O1-B2-O3 0°; O1-B2-O3-H7 -180°; O1-B2-C4-Br5 -180° | 0.00 |
| 2 | H6-O1-B2-O3 180°; O1-B2-O3-H7 -180°; O1-B2-C4-Br5 0° | 11.33 |
| 3 | H6-O1-B2-O3 177°; O1-B2-O3-H7 -179°; O1-B2-C4-Br5 83° | 20.89 |
| 4 | H6-O1-B2-O3 3°; O1-B2-O3-H7 -4°; O1-B2-C4-Br5 90° | 21.74 |